## Calculated torsional profiles (isolated molecules, the rest relaxed at each angle, atoms numbered as in the SMILES, hydrogens last, ±0.004 eV)

### Cc1ccc(CC(=O)Br)cc1

C5-C6-C7-O8 angle (degrees),energy (eV)
0,0.015
15,0.020
30,0.038
45,0.056
60,0.057
75,0.032
90,0.008
105,0.000
120,0.008
135,0.028
150,0.054
165,0.078
180,0.088
195,0.078
210,0.054
225,0.028
240,0.008
255,0.000
270,0.008
285,0.032
300,0.057
315,0.056
330,0.038
345,0.020

### C=C[C@@H](Cl)CC

C2-C3-C5-C6 angle (degrees),energy (eV)
0,0.233
15,0.206
30,0.126
45,0.046
60,0.003
75,0.010
90,0.061
105,0.130
120,0.165
135,0.138
150,0.072
165,0.014
180,0.000
195,0.040
210,0.121
225,0.205
240,0.245
255,0.215
270,0.138
285,0.064
300,0.029
315,0.043
330,0.104
345,0.185

### C=C=Cc1ccccc1

C2-C3-C4-C5 angle (degrees),energy (eV)
0,0.000
15,0.009
30,0.036
45,0.079
60,0.130
75,0.174
90,0.193
105,0.176
120,0.130
135,0.078
150,0.035
165,0.009
180,0.000
195,0.009
210,0.035
225,0.078
240,0.130
255,0.176
270,0.193
285,0.174
300,0.130
315,0.079
330,0.036
345,0.009